Relaxed molecules: computed positions (Å); atoms in the order of the SMILES, hydrogens last

C=CC/C=C/C=C\C=C\c1ccc([N+](=O)[O-])cc1:

atom	x (Å)	y (Å)	z (Å)
C1	-3.499	0.474	3.211
C2	-2.334	0.322	3.838
C3	-1.613	1.416	4.559
C4	-0.277	1.766	3.970
C5	0.160	1.379	2.762
C6	1.456	1.765	2.241
C7	1.965	1.429	1.034
C8	1.304	0.622	0.036
C9	1.875	0.325	-1.148
C10	1.288	-0.481	-2.214
C11	2.057	-0.754	-3.352
C12	1.558	-1.518	-4.396
C13	0.267	-2.012	-4.293
N14	-0.275	-2.817	-5.390
O15	-1.415	-3.243	-5.271
O16	0.444	-3.015	-6.358
C17	-0.530	-1.762	-3.184
C18	-0.015	-0.997	-2.152
H19	-4.002	1.433	3.190
H20	-3.983	-0.352	2.711
H21	-1.852	-0.650	3.834
H22	-2.239	2.312	4.588
H23	-1.461	1.123	5.603
H24	0.367	2.395	4.579
H25	-0.484	0.762	2.150
H26	2.064	2.380	2.893
H27	2.953	1.793	0.779
H28	0.315	0.247	0.263
H29	2.871	0.707	-1.346
H30	3.062	-0.360	-3.416
H31	2.143	-1.732	-5.275
H32	-1.530	-2.161	-3.147
H33	-0.639	-0.796	-1.293

C=CS[C@H](C=C)CC:

atom	x (Å)	y (Å)	z (Å)
C1	0.221	-1.709	3.359
C2	0.457	-1.056	2.220
S3	-0.474	0.332	1.706
C4	-0.323	0.195	-0.110
C5	1.104	0.329	-0.523
C6	1.819	-0.646	-1.084
C7	-1.205	1.289	-0.708
C8	-1.290	1.191	-2.224
H9	-0.609	-1.450	4.002
H10	0.872	-2.512	3.670
H11	1.291	-1.323	1.579
H12	-0.706	-0.786	-0.402
H13	1.560	1.294	-0.324
H14	1.381	-1.616	-1.283
H15	2.853	-0.499	-1.360
H16	-2.202	1.213	-0.271
H17	-0.803	2.262	-0.412
H18	-0.307	1.284	-2.682
H19	-1.709	0.231	-2.526
H20	-1.929	1.976	-2.627

NCCNC(=O)CC1CCC1:

atom	x (Å)	y (Å)	z (Å)
N1	1.370	-0.160	-3.663
C2	2.329	0.291	-2.652
C3	1.685	1.352	-1.783
N4	0.471	0.828	-1.204
C5	-0.024	1.279	-0.027
O6	0.544	2.127	0.644
C7	-1.321	0.640	0.425
C8	-1.164	0.041	1.807
C9	-0.275	-1.213	1.976
C10	-1.286	-1.722	3.027
C11	-2.333	-0.770	2.407
H12	1.721	-0.969	-4.156
H13	1.229	0.564	-4.357
H14	3.256	0.692	-3.074
H15	2.589	-0.567	-2.032
H16	2.347	1.653	-0.974
H17	1.476	2.246	-2.380
H18	-0.054	0.183	-1.767
H19	-2.081	1.423	0.443
H20	-1.646	-0.129	-0.280
H21	-0.841	0.816	2.501
H22	-0.304	-1.828	1.075
H23	0.759	-1.068	2.277
H24	-1.008	-1.399	4.028
H25	-1.513	-2.785	3.045
H26	-3.025	-0.256	3.071
H27	-2.898	-1.271	1.619

CCc1ccncc1:

atom	x (Å)	y (Å)	z (Å)
C1	0.578	-2.242	-0.341
C2	-0.447	-1.235	-0.860
C3	-0.281	0.106	-0.207
C4	-0.933	0.422	0.982
C5	-0.710	1.659	1.574
N6	0.106	2.589	1.074
C7	0.730	2.280	-0.067
C8	0.572	1.072	-0.733
H9	1.592	-1.896	-0.537
H10	0.473	-2.376	0.735
H11	0.448	-3.211	-0.820
H12	-0.340	-1.127	-1.941
H13	-1.455	-1.607	-0.672
H14	-1.611	-0.283	1.443
H15	-1.215	1.918	2.496
H16	1.389	3.041	-0.467
H17	1.107	0.890	-1.657

C#CCC[C@H](O)[C@H](O)CC:

atom	x (Å)	y (Å)	z (Å)
C1	3.834	-1.264	-0.310
C2	2.851	-1.194	0.385
C3	1.645	-1.092	1.209
C4	0.731	0.084	0.844
C5	0.147	-0.004	-0.558
O6	1.117	0.276	-1.564
C7	-0.959	1.013	-0.823
O8	-0.433	2.327	-0.749
C9	-2.142	0.948	0.122
C10	-2.807	-0.420	0.178
H11	4.708	-1.331	-0.910
H12	1.085	-2.026	1.124
H13	1.950	-1.003	2.253
H14	1.266	1.028	0.949
H15	-0.086	0.092	1.567
H16	-0.262	-1.009	-0.716
H17	1.927	-0.200	-1.360
H18	-1.313	0.816	-1.843
H19	0.368	2.321	-1.281
H20	-2.859	1.697	-0.214
H21	-1.819	1.261	1.117
H22	-3.073	-0.770	-0.821
H23	-2.157	-1.171	0.629
H24	-3.719	-0.381	0.770

C=C(C)c1ccc(Cl)cc1:

atom	x (Å)	y (Å)	z (Å)
C1	-1.091	-1.296	1.903
C2	-0.980	-0.190	1.156
C3	-1.837	1.013	1.430
C4	-0.004	-0.102	0.046
C5	0.526	1.129	-0.350
C6	1.461	1.219	-1.375
C7	1.864	0.063	-2.027
Cl8	3.023	0.163	-3.309
C9	1.340	-1.173	-1.672
C10	0.410	-1.245	-0.646
H11	-1.819	-1.355	2.699
H12	-0.450	-2.153	1.754
H13	-1.240	1.847	1.803
H14	-2.589	0.782	2.180
H15	-2.338	1.353	0.522
H16	0.220	2.037	0.150
H17	1.873	2.173	-1.666
H18	1.648	-2.060	-2.204
H19	-0.018	-2.205	-0.394